## Conformers (computed, gas phase, atoms numbered as in the SMILES, hydrogens last, ±0.1 kcal/mol)

### NC(=O)[C@H]1NC[C@@H]2CCCC[C@@H]2O1

conformer,shape,relative energy (kcal/mol)
1,H14-N1-C2-O3 162°; N1-C2-C4-N5 -91°; C2 on C4 equatorial; C8 on C7 equatorial; C11 on C12 axial; C6 on C7 axial; O13 on C12 equatorial,0.00
2,H14-N1-C2-O3 -161°; N1-C2-C4-N5 -179°,1.72
3,H14-N1-C2-O3 162°; N1-C2-C4-N5 -99°,2.92
4,H14-N1-C2-O3 3°; N1-C2-C4-N5 -155°,4.30
5,H14-N1-C2-O3 5°; N1-C2-C4-N5 53°,4.33

### C=CCCOC(=O)OCC1CCC1

conformer,shape,relative energy (kcal/mol)
1,C1-C2-C3-C4 -115°; C2-C3-C4-O5 -178°; C3-C4-O5-C6 82°; C4-O5-C6-O7 2°; O5-C6-O8-C9 178°,0.00
2,C1-C2-C3-C4 114°; C2-C3-C4-O5 -179°; C3-C4-O5-C6 -81°; C4-O5-C6-O7 -2°; O5-C6-O8-C9 180°,0.07
3,C1-C2-C3-C4 119°; C2-C3-C4-O5 64°; C3-C4-O5-C6 -179°; C4-O5-C6-O7 0°; O5-C6-O8-C9 178°,0.17
4,C1-C2-C3-C4 115°; C2-C3-C4-O5 174°; C3-C4-O5-C6 82°; C4-O5-C6-O7 1°; O5-C6-O8-C9 -180°,0.18
5,C1-C2-C3-C4 117°; C2-C3-C4-O5 177°; C3-C4-O5-C6 -180°; C4-O5-C6-O7 1°; O5-C6-O8-C9 -180°,0.34

### C=CCN(C)c1ccc(C#Cc2nccc(OC)n2)cc1

conformer,shape,relative energy (kcal/mol)
1,C1-C2-C3-N4 2°; C2-C3-N4-C5 86°; C3-N4-C6-C7 175°; C15-C16-O17-C18 180°,0.00
2,C1-C2-C3-N4 3°; C2-C3-N4-C5 99°; C3-N4-C6-C7 19°; C15-C16-O17-C18 -179°,0.09
3,C1-C2-C3-N4 121°; C2-C3-N4-C5 -76°; C3-N4-C6-C7 -163°; C15-C16-O17-C18 -180°,0.52
4,C1-C2-C3-N4 128°; C2-C3-N4-C5 83°; C3-N4-C6-C7 -18°; C15-C16-O17-C18 -180°,1.09
5,C1-C2-C3-N4 133°; C2-C3-N4-C5 111°; C3-N4-C6-C7 17°; C15-C16-O17-C18 -179°,1.40

### CSc1cc2ccc(O)cc2o1

conformer,shape,relative energy (kcal/mol)
1,C1-S2-C3-C4 -124°; C7-C8-O9-H19 -2°,0.00
2,C1-S2-C3-C4 -120°; C7-C8-O9-H19 -179°,0.03
3,C1-S2-C3-C4 -179°; C7-C8-O9-H19 0°,1.62